Computed positions (Å) and forces (eV/Å, ±0.009), distorted molecules. Atoms in the order of the SMILES, hydrogens last

CSC/N=C\c1cccs1

Energy above the relaxed shape: 0.300 eV

atom,x (Å),y (Å),z (Å),Fx (eV/Å),Fy (eV/Å),Fz (eV/Å)
C1,-3.582,0.180,-0.552,-0.013,0.021,0.035
S2,-2.022,0.991,-0.944,0.014,0.009,-0.006
C3,-1.338,1.074,0.728,0.012,-0.032,0.007
N4,-1.053,-0.234,1.279,-0.097,0.020,0.050
C5,0.063,-0.806,1.041,-0.035,0.112,-0.069
C6,1.239,-0.416,0.264,1.043,-1.354,0.490
C7,2.407,-1.232,0.326,-0.812,6.031,-3.894
C8,3.420,-0.630,-0.541,-0.524,-1.030,0.956
C9,3.021,0.513,-1.180,-0.040,-0.313,0.244
S10,1.417,0.938,-0.789,0.023,-0.323,0.215
H11,-4.189,0.813,0.094,0.017,-0.022,-0.012
H12,-3.402,-0.778,-0.075,0.002,-0.001,0.002
H13,-4.103,0.026,-1.493,-0.012,-0.002,-0.021
H14,-2.077,1.552,1.369,-0.007,0.007,-0.004
H15,-0.464,1.727,0.670,0.004,0.009,-0.003
H16,0.195,-1.782,1.505,-0.010,-0.003,0.004
H17,2.496,-2.060,0.869,0.339,-3.160,2.069
H18,4.397,-1.070,-0.661,0.083,0.078,-0.084
H19,3.586,1.123,-1.865,0.013,-0.046,0.022

CC(=O)ONCCc1ccccc1

Energy above the relaxed shape: 0.362 eV

atom,x (Å),y (Å),z (Å),Fx (eV/Å),Fy (eV/Å),Fz (eV/Å)
C1,-1.950,-1.640,0.487,-0.625,-2.676,0.120
C2,-1.014,-1.711,-0.666,-0.884,1.352,0.445
O3,-0.183,-2.538,-0.875,0.754,-0.675,-0.400
O4,-1.270,-0.634,-1.437,1.251,-0.078,-1.297
N5,-0.357,-0.551,-2.631,-0.914,-1.271,0.539
C6,0.510,0.564,-2.437,0.332,0.829,0.223
C7,1.534,0.485,-1.281,-0.947,2.238,0.195
C8,0.930,0.694,0.107,1.185,-1.629,-0.190
C9,0.171,1.797,0.419,0.050,0.753,-1.235
C10,-0.317,1.983,1.678,-0.407,-0.376,1.787
C11,-0.058,1.029,2.672,0.888,-1.174,-1.191
C12,0.709,-0.136,2.396,-0.457,2.314,-1.542
C13,1.228,-0.265,1.101,-0.167,-0.226,-0.023
H14,-1.887,-0.746,1.026,0.173,1.418,0.536
H15,-1.721,-2.487,1.164,-0.139,0.525,-0.368
H16,-2.976,-1.785,0.115,0.301,0.191,0.140
H17,0.199,-1.411,-2.541,-0.342,0.142,0.022
H18,1.046,0.648,-3.385,0.062,-0.016,-0.011
H19,-0.150,1.442,-2.386,0.470,-0.068,0.224
H20,2.263,1.310,-1.437,-0.316,-0.433,-0.028
H21,2.081,-0.419,-1.313,0.475,-1.088,-0.090
H22,-0.018,2.547,-0.351,-0.005,-0.210,0.195
H23,-0.912,2.849,1.948,0.095,-0.035,-0.186
H24,-0.428,1.128,3.646,-0.579,0.397,1.199
H25,0.947,-0.830,3.145,0.123,-0.804,0.866
H26,1.839,-1.148,0.848,-0.377,0.599,0.068